**Geometry (computed, isolated molecules, Å, at the energy minimum)**

COC[C@H](C(=O)O)C(F)(F)F, C5H7F3O3:

18
COC[C@H](C(=O)O)C(F)(F)F
O -2.3478 1.2373 -0.7189
H 0.4436 -2.9984 0.4085
H -0.5302 -2.9982 1.8966
C 0.2245 -2.4589 1.3334
H 0.9344 -0.9103 -0.5806
C -0.1100 0.8835 -0.0359
H 1.1389 -2.3889 1.9291
H -0.5411 1.3338 0.8559
C 0.6190 -0.3956 0.3311
F 1.7170 2.3163 0.3013
F 0.1899 2.9845 -1.0637
O -0.2974 -1.1768 1.0564
C -1.2213 0.5767 -1.0233
F 1.5441 1.4149 -1.6453
H -2.9976 1.0022 -1.3939
O -1.1099 -0.1599 -1.9636
H 1.5023 -0.1678 0.9361
C 0.8417 1.9055 -0.6233

Rotational constants (GHz): 1.389, 0.851, 0.649

C#CC1=CCC[C@H]1CC#N, C9H9N:

19
C#CC1=CCC[C@H]1CC#N
H 1.0651 -1.5335 -0.4882
C -1.0470 -1.3795 -0.3426
H 1.6544 -0.8928 1.6672
C 0.6383 -0.5767 1.4386
C -2.0909 -0.5541 0.2670
H -1.1389 -2.3910 0.0528
N -2.8890 0.1101 0.7757
C 0.5176 0.8295 -3.2832
H -0.0355 -1.1454 2.0782
H -0.4502 1.2138 2.1064
H 0.6729 2.5609 0.0537
C 0.3576 -0.8239 -0.0577
H -1.2225 -1.4223 -1.4180
C 0.5076 0.9445 1.6572
C 0.6004 1.5050 0.2694
H 0.5011 0.9360 -4.3394
H 1.2894 1.3319 2.3102
C 0.5346 0.7371 -2.0786
C 0.5349 0.5503 -0.6684

Rotational constants (GHz): 1.765, 1.209, 0.959

COCSCCc1ccccc1, C10H14OS:

26
COCSCCc1ccccc1
H -1.8306 -2.3656 -0.4397
C 2.6524 -0.1376 2.6472
S -0.5268 -0.0185 2.1822
C 0.2799 0.2332 -2.7653
C -1.7912 0.9001 -1.0407
H 1.0607 1.6746 1.8228
C -0.2201 -0.7094 -1.8757
C -1.7200 -1.3828 0.0256
O 2.0602 -0.0776 1.3643
H -2.5891 1.1636 -0.3594
H -1.7170 2.8426 -1.9478
H 3.5386 -0.7578 2.5566
H 0.6637 0.8661 0.2833
C -0.7443 -1.5225 1.1959
C 0.9044 0.7095 1.3307
H -2.6982 -1.0916 0.4088
H 0.1349 2.2536 -3.4815
H 1.0853 -0.0327 -3.4356
C -1.2941 1.8479 -1.9303
H 0.2063 -1.7047 -1.8525
H 0.2452 -1.8259 0.8524
H 1.9683 -0.5744 3.3766
C -0.2541 1.5181 -2.7918
C -1.2561 -0.3857 -0.9982
H 2.9415 0.8622 2.9840
H -1.0999 -2.2846 1.8881

Rotational constants (GHz): 1.234, 0.554, 0.480